## Tautomeric equilibria, computed (isolated molecules, 298.15 K, ±1.5 kJ/mol)

tautomer A: tautomer B; ΔH (A to B) (kJ/mol); ΔG (A to B) (kJ/mol)
OC(=CCCl)NC=S: O=C(CCCl)N=CS; -27.4; -29.1
OC(CCCl)=NC=S: O=C(CCCl)N=CS; -5.0; -7.7
O=C(CCCl)NC=S: O=C(CCCl)N=CS; 44.7; 43.8
OC(=CCCl)N=CS: O=C(CCCl)N=CS; -52.3; -52.4